Calculated positions (Å) and forces (eV/Å, ±0.009), distorted molecules. Atoms in the order of the SMILES, hydrogens last

**COC(=O)C#CCC1CCC1**

Energy above the relaxed shape: 11.164 eV

{"atoms": ["C", "O", "C", "O", "C", "C", "C", "C", "C", "C", "C", "H", "H", "H", "H", "H", "H", "H", "H", "H", "H", "H", "H"],
 "positions": [[-1.677, -3.566, 2.678], [-0.622, -2.931, 1.816], [-0.949, -1.873, 1.485], [-2.055, -1.245, 1.799], [-0.241, -1.233, 0.823], [0.729, -0.691, -0.014], [1.74, -0.004, -1.015], [1.356, 1.405, -1.557], [-0.133, 1.577, -1.929], [-0.278, 2.874, -1.044], [0.886, 2.2, -0.358], [-0.988, -4.668, 3.128], [-2.516, -3.627, 2.108], [-1.794, -2.925, 3.478], [2.59, 0.009, -0.492], [2.017, -0.599, -2.048], [2.035, 1.873, -2.217], [-0.288, 1.476, -3.239], [-0.685, 0.741, -1.54], [0.081, 3.661, -1.857], [-1.161, 3.02, -1.094], [1.635, 3.108, 0.123], [0.541, 2.021, 0.531]],
 "forces": [[6.19, -3.66, 1.298], [1.398, -12.716, 5.097], [-16.808, 2.715, 7.866], [1.353, -1.827, -0.058], [20.326, 15.995, -18.781], [-5.255, -2.931, 3.429], [-3.205, -1.636, -3.955], [-2.782, -2.035, 3.916], [0.323, -1.114, -5.447], [11.38, -1.346, -6.954], [4.025, 8.13, -0.699], [-2.763, 3.319, -1.721], [-2.309, -0.947, -1.403], [-0.416, 1.07, 1.681], [3.464, 0.294, 1.922], [-1.086, 0.425, 2.811], [0.833, 0.375, -0.329], [-0.009, 0.765, 3.657], [-0.379, -0.205, 0.33], [-0.151, -0.968, 1.897], [-11.4, 2.06, 2.274], [-1.231, -2.082, -1.641], [-1.497, -3.68, 4.811]]}

**O=[N+]([O-])c1cc(Cc2ccccc2)on1**

Energy above the relaxed shape: 0.427 eV

{"atoms": ["O", "N", "O", "C", "C", "C", "C", "C", "C", "C", "C", "C", "C", "O", "N", "H", "H", "H", "H", "H", "H", "H", "H"],
 "positions": [[-0.235, 0.202, -5.277], [-0.184, -0.286, -4.228], [-0.172, -1.517, -3.919], [-0.17, 0.582, -3.027], [-0.13, 0.166, -1.631], [-0.12, 1.348, -1.003], [-0.076, 1.683, 0.434], [0.007, 0.452, 1.303], [1.271, -0.126, 1.568], [1.4, -1.278, 2.307], [0.229, -1.889, 2.779], [-1.019, -1.33, 2.563], [-1.1, -0.13, 1.784], [-0.215, 2.345, -1.877], [-0.244, 1.852, -3.176], [-0.033, -0.878, -1.296], [-0.977, 2.275, 0.67], [0.806, 2.338, 0.606], [2.176, 0.353, 1.131], [2.352, -1.729, 2.485], [0.304, -2.794, 3.371], [-1.91, -1.796, 2.949], [-2.086, 0.294, 1.655]],
 "forces": [[-0.072, 1.277, -3.609], [-0.042, -2.902, 5.034], [0.057, 1.814, -0.913], [-0.087, -1.428, 1.083], [0.444, -1.588, -1.91], [-0.209, -0.679, 0.621], [0.262, 0.814, 0.519], [1.989, 0.804, -0.791], [0.725, 0.827, -0.785], [-0.974, -0.035, -0.155], [-0.07, -0.255, 0.516], [0.609, 0.964, -0.887], [-1.921, -1.964, 1.765], [0.02, 1.032, -0.666], [0.03, 1.037, 0.004], [-0.154, 1.027, -0.036], [0.352, -0.183, 0.026], [-0.547, -0.31, -0.03], [-0.754, -0.334, 0.425], [0.382, -0.087, 0.083], [0.014, 0.008, -0.075], [-0.085, 0.002, 0.027], [0.032, 0.159, -0.243]]}